Conformers of CC(C)C[C@](CC(F)(F)F)(O[C@@H](C)/C=N/O)c1cnoc1Cl (computed, isolated molecules, atoms numbered as in the SMILES, hydrogens last, ±0.1 kcal/mol)

conformer,shape,ΔE (kcal/mol)
1,C1-C2-C4-C5 -74°; C2-C4-C5-C6 -177°; C4-C5-C6-C7 69°; C5-C6-C7-F8 64°; C4-C5-O11-C12 85°,0.00
2,C1-C2-C4-C5 -156°; C2-C4-C5-C6 61°; C4-C5-C6-C7 47°; C5-C6-C7-F8 -75°; C4-C5-O11-C12 -178°,0.28
3,C1-C2-C4-C5 -155°; C2-C4-C5-C6 57°; C4-C5-C6-C7 54°; C5-C6-C7-F8 46°; C4-C5-O11-C12 -172°,0.57
4,C1-C2-C4-C5 -97°; C2-C4-C5-C6 58°; C4-C5-C6-C7 74°; C5-C6-C7-F8 -167°; C4-C5-O11-C12 -46°,1.03
5,C1-C2-C4-C5 -161°; C2-C4-C5-C6 -71°; C4-C5-C6-C7 -57°; C5-C6-C7-F8 -62°; C4-C5-O11-C12 -75°,2.98